Computed conformers of CC(C)(C)/C=C\[C@@H](C=O)[N+](=O)[O-] (isolated molecules, atoms numbered as in the SMILES, hydrogens last, ±0.1 kcal/mol):

conformer: shape | relative energy (kcal/mol)
1: C1-C2-C5-C6 6°; C5-C6-C7-C8 100°; C6-C7-C8-O9 -97°; C6-C7-N10-O11 -62° | 0.00
2: C1-C2-C5-C6 11°; C5-C6-C7-C8 88°; C6-C7-C8-O9 -43°; C6-C7-N10-O11 164° | 0.77
3: C1-C2-C5-C6 -9°; C5-C6-C7-C8 144°; C6-C7-C8-O9 -26°; C6-C7-N10-O11 97° | 0.77
4: C1-C2-C5-C6 177°; C5-C6-C7-C8 127°; C6-C7-C8-O9 -26°; C6-C7-N10-O11 -22° | 1.32
5: C1-C2-C5-C6 17°; C5-C6-C7-C8 -51°; C6-C7-C8-O9 141°; C6-C7-N10-O11 136° | 4.65